**Calculated reaction enthalpies from bond strengths (gas phase, 298.15 K, bond dissociation enthalpies in kJ/mol, ±2 kJ/mol)**

NNc1nccnc1Br + [H][H] (hydrogen) → Brc1cnccn1 + NN (hydrazine): ΔH 6 kJ/mol
  broken: C-N in NNc1nccnc1Br 370, H-H in [H][H] (hydrogen) 435
  formed: C-H in Brc1cnccn1 455, N-H in NN (hydrazine) 344

COC(=O)c1ccc(S(N)(=O)=O)nc1 + CCl (chloromethane) → C (methane) + COC(=O)c1ccc(S(N)(=O)=O)nc1Cl: ΔH -3 kJ/mol
  broken: H-C in COC(=O)c1ccc(S(N)(=O)=O)nc1 457, C-Cl in CCl (chloromethane) 350
  formed: H-C in C (methane) 438, C-Cl in COC(=O)c1ccc(S(N)(=O)=O)nc1Cl 372

COc1ccc([SiH2]C)cc1 + Br (hydrogen bromide) → COc1ccc(Br)cc1 + C[SiH3]: ΔH 54 kJ/mol
  broken: C-Si in COc1ccc([SiH2]C)cc1 424, Br-H in Br (hydrogen bromide) 365
  formed: C-Br in COc1ccc(Br)cc1 347, Si-H in C[SiH3] 388

NCc1cccc2cc[nH]c12 + CCl (chloromethane) → C (methane) + NCc1cccc2cc(Cl)[nH]c12: ΔH -16 kJ/mol
  broken: H-C in NCc1cccc2cc[nH]c12 497, C-Cl in CCl (chloromethane) 350
  formed: H-C in C (methane) 438, C-Cl in NCc1cccc2cc(Cl)[nH]c12 425